## Effects of one substituent, calculated (isolated molecules, 298.15 K, machine-learned potential, ±0.6 kcal/mol)

### Bond dissociation enthalpy

{"substituent": "tert-butyl", "molecule": "CC(C)(C)CC(=O)Nc1cccc(S)c1", "product": "CC(C)(C)C[C]=O + [NH]c1cccc(S)c1", "bond_dissociation_enthalpy_kcal_per_mol": 83.4}
{"substituent": "H", "molecule": "CC(=O)Nc1cccc(S)c1", "product": "C[C]=O + [NH]c1cccc(S)c1", "bond_dissociation_enthalpy_kcal_per_mol": 83.4}
{"substituent": "methyl", "molecule": "CCC(=O)Nc1cccc(S)c1", "product": "CC[C]=O + [NH]c1cccc(S)c1", "bond_dissociation_enthalpy_kcal_per_mol": 83.6}
{"substituent": "ethyl", "molecule": "CCCC(=O)Nc1cccc(S)c1", "product": "CCC[C]=O + [NH]c1cccc(S)c1", "bond_dissociation_enthalpy_kcal_per_mol": 84.0}
{"substituent": "isopropyl", "molecule": "CC(C)CC(=O)Nc1cccc(S)c1", "product": "CC(C)C[C]=O + [NH]c1cccc(S)c1", "bond_dissociation_enthalpy_kcal_per_mol": 84.1}
{"substituent": "bromo", "molecule": "O=C(CBr)Nc1cccc(S)c1", "product": "O=[C]CBr + [NH]c1cccc(S)c1", "bond_dissociation_enthalpy_kcal_per_mol": 84.8}
{"substituent": "cyclopropyl", "molecule": "O=C(CC1CC1)Nc1cccc(S)c1", "product": "O=[C]CC1CC1 + [NH]c1cccc(S)c1", "bond_dissociation_enthalpy_kcal_per_mol": 84.9}
{"substituent": "vinyl", "molecule": "C=CCC(=O)Nc1cccc(S)c1", "product": "C=CC[C]=O + [NH]c1cccc(S)c1", "bond_dissociation_enthalpy_kcal_per_mol": 85.0}
{"substituent": "trifluoromethyl", "molecule": "O=C(CC(F)(F)F)Nc1cccc(S)c1", "product": "O=[C]CC(F)(F)F + [NH]c1cccc(S)c1", "bond_dissociation_enthalpy_kcal_per_mol": 85.1}
{"substituent": "hydroxymethyl", "molecule": "O=C(CCO)Nc1cccc(S)c1", "product": "O=[C]CCO + [NH]c1cccc(S)c1", "bond_dissociation_enthalpy_kcal_per_mol": 85.3}
{"substituent": "benzyl", "molecule": "O=C(CCc1ccccc1)Nc1cccc(S)c1", "product": "O=[C]CCc1ccccc1 + [NH]c1cccc(S)c1", "bond_dissociation_enthalpy_kcal_per_mol": 85.4}
{"substituent": "acetoxy", "molecule": "CC(=O)OCC(=O)Nc1cccc(S)c1", "product": "CC(=O)OC[C]=O + [NH]c1cccc(S)c1", "bond_dissociation_enthalpy_kcal_per_mol": 85.5}
{"substituent": "mercapto", "molecule": "O=C(CS)Nc1cccc(S)c1", "product": "O=[C]CS + [NH]c1cccc(S)c1", "bond_dissociation_enthalpy_kcal_per_mol": 85.6}
{"substituent": "amino", "molecule": "NCC(=O)Nc1cccc(S)c1", "product": "NC[C]=O + [NH]c1cccc(S)c1", "bond_dissociation_enthalpy_kcal_per_mol": 85.8}
{"substituent": "phenyl", "molecule": "O=C(Cc1ccccc1)Nc1cccc(S)c1", "product": "O=[C]Cc1ccccc1 + [NH]c1cccc(S)c1", "bond_dissociation_enthalpy_kcal_per_mol": 85.9}
{"substituent": "chloro", "molecule": "O=C(CCl)Nc1cccc(S)c1", "product": "O=[C]CCl + [NH]c1cccc(S)c1", "bond_dissociation_enthalpy_kcal_per_mol": 86.0}
{"substituent": "hydroxy", "molecule": "O=C(CO)Nc1cccc(S)c1", "product": "O=[C]CO + [NH]c1cccc(S)c1", "bond_dissociation_enthalpy_kcal_per_mol": 86.1}
{"substituent": "methylthio", "molecule": "CSCC(=O)Nc1cccc(S)c1", "product": "CSC[C]=O + [NH]c1cccc(S)c1", "bond_dissociation_enthalpy_kcal_per_mol": 86.3}
{"substituent": "dimethylamino", "molecule": "CN(C)CC(=O)Nc1cccc(S)c1", "product": "CN(C)C[C]=O + [NH]c1cccc(S)c1", "bond_dissociation_enthalpy_kcal_per_mol": 86.4}
{"substituent": "aminomethyl", "molecule": "NCCC(=O)Nc1cccc(S)c1", "product": "NCC[C]=O + [NH]c1cccc(S)c1", "bond_dissociation_enthalpy_kcal_per_mol": 86.4}
{"substituent": "formyl", "molecule": "O=CCC(=O)Nc1cccc(S)c1", "product": "O=[C]CC=O + [NH]c1cccc(S)c1", "bond_dissociation_enthalpy_kcal_per_mol": 86.9}
{"substituent": "methoxy", "molecule": "COCC(=O)Nc1cccc(S)c1", "product": "COC[C]=O + [NH]c1cccc(S)c1", "bond_dissociation_enthalpy_kcal_per_mol": 87.0}
{"substituent": "acetyl", "molecule": "CC(=O)CC(=O)Nc1cccc(S)c1", "product": "CC(=O)C[C]=O + [NH]c1cccc(S)c1", "bond_dissociation_enthalpy_kcal_per_mol": 87.0}
{"substituent": "nitro", "molecule": "O=C(C[N+](=O)[O-])Nc1cccc(S)c1", "product": "O=[C]C[N+](=O)[O-] + [NH]c1cccc(S)c1", "bond_dissociation_enthalpy_kcal_per_mol": 87.0}
{"substituent": "ethynyl", "molecule": "C#CCC(=O)Nc1cccc(S)c1", "product": "C#CC[C]=O + [NH]c1cccc(S)c1", "bond_dissociation_enthalpy_kcal_per_mol": 87.2}
{"substituent": "carbamoyl", "molecule": "NC(=O)CC(=O)Nc1cccc(S)c1", "product": "NC(=O)C[C]=O + [NH]c1cccc(S)c1", "bond_dissociation_enthalpy_kcal_per_mol": 87.4}
{"substituent": "fluoro", "molecule": "O=C(CF)Nc1cccc(S)c1", "product": "O=[C]CF + [NH]c1cccc(S)c1", "bond_dissociation_enthalpy_kcal_per_mol": 87.5}
{"substituent": "cyano", "molecule": "N#CCC(=O)Nc1cccc(S)c1", "product": "N#CC[C]=O + [NH]c1cccc(S)c1", "bond_dissociation_enthalpy_kcal_per_mol": 87.7}
{"substituent": "carboxy", "molecule": "O=C(O)CC(=O)Nc1cccc(S)c1", "product": "O=[C]CC(=O)O + [NH]c1cccc(S)c1", "bond_dissociation_enthalpy_kcal_per_mol": 87.7}
{"substituent": "methoxycarbonyl", "molecule": "COC(=O)CC(=O)Nc1cccc(S)c1", "product": "COC(=O)C[C]=O + [NH]c1cccc(S)c1", "bond_dissociation_enthalpy_kcal_per_mol": 87.7}
{"substituent": "acetamido", "molecule": "CC(=O)NCC(=O)Nc1cccc(S)c1", "product": "CC(=O)NC[C]=O + [NH]c1cccc(S)c1", "bond_dissociation_enthalpy_kcal_per_mol": 88.2}
{"substituent": "methylsulfonyl", "molecule": "CS(=O)(=O)CC(=O)Nc1cccc(S)c1", "product": "CS(=O)(=O)C[C]=O + [NH]c1cccc(S)c1", "bond_dissociation_enthalpy_kcal_per_mol": 89.1}

{"substituent": "dimethylamino", "molecule": "CN(C)c1cccc(OC[N+](=O)[O-])c1", "product": "CN(C)c1cccc(O[CH][N+](=O)[O-])c1 + [H]", "bond_dissociation_enthalpy_kcal_per_mol": 93.7}
{"substituent": "amino", "molecule": "Nc1cccc(OC[N+](=O)[O-])c1", "product": "Nc1cccc(O[CH][N+](=O)[O-])c1 + [H]", "bond_dissociation_enthalpy_kcal_per_mol": 93.8}
{"substituent": "cyclopropyl", "molecule": "O=[N+]([O-])COc1cccc(C2CC2)c1", "product": "O=[N+]([O-])[CH]Oc1cccc(C2CC2)c1 + [H]", "bond_dissociation_enthalpy_kcal_per_mol": 93.9}
{"substituent": "methyl", "molecule": "Cc1cccc(OC[N+](=O)[O-])c1", "product": "Cc1cccc(O[CH][N+](=O)[O-])c1 + [H]", "bond_dissociation_enthalpy_kcal_per_mol": 94.1}
{"substituent": "aminomethyl", "molecule": "NCc1cccc(OC[N+](=O)[O-])c1", "product": "NCc1cccc(O[CH][N+](=O)[O-])c1 + [H]", "bond_dissociation_enthalpy_kcal_per_mol": 94.1}
{"substituent": "tert-butyl", "molecule": "CC(C)(C)c1cccc(OC[N+](=O)[O-])c1", "product": "CC(C)(C)c1cccc(O[CH][N+](=O)[O-])c1 + [H]", "bond_dissociation_enthalpy_kcal_per_mol": 94.1}
{"substituent": "ethyl", "molecule": "CCc1cccc(OC[N+](=O)[O-])c1", "product": "CCc1cccc(O[CH][N+](=O)[O-])c1 + [H]", "bond_dissociation_enthalpy_kcal_per_mol": 94.1}
{"substituent": "isopropyl", "molecule": "CC(C)c1cccc(OC[N+](=O)[O-])c1", "product": "CC(C)c1cccc(O[CH][N+](=O)[O-])c1 + [H]", "bond_dissociation_enthalpy_kcal_per_mol": 94.2}
{"substituent": "acetamido", "molecule": "CC(=O)Nc1cccc(OC[N+](=O)[O-])c1", "product": "CC(=O)Nc1cccc(O[CH][N+](=O)[O-])c1 + [H]", "bond_dissociation_enthalpy_kcal_per_mol": 94.3}
{"substituent": "hydroxy", "molecule": "O=[N+]([O-])COc1cccc(O)c1", "product": "O=[N+]([O-])[CH]Oc1cccc(O)c1 + [H]", "bond_dissociation_enthalpy_kcal_per_mol": 94.3}
{"substituent": "methoxy", "molecule": "COc1cccc(OC[N+](=O)[O-])c1", "product": "COc1cccc(O[CH][N+](=O)[O-])c1 + [H]", "bond_dissociation_enthalpy_kcal_per_mol": 94.3}
{"substituent": "vinyl", "molecule": "C=Cc1cccc(OC[N+](=O)[O-])c1", "product": "C=Cc1cccc(O[CH][N+](=O)[O-])c1 + [H]", "bond_dissociation_enthalpy_kcal_per_mol": 94.3}
{"substituent": "acetoxy", "molecule": "CC(=O)Oc1cccc(OC[N+](=O)[O-])c1", "product": "CC(=O)Oc1cccc(O[CH][N+](=O)[O-])c1 + [H]", "bond_dissociation_enthalpy_kcal_per_mol": 94.5}
{"substituent": "ethynyl", "molecule": "C#Cc1cccc(OC[N+](=O)[O-])c1", "product": "C#Cc1cccc(O[CH][N+](=O)[O-])c1 + [H]", "bond_dissociation_enthalpy_kcal_per_mol": 94.7}
{"substituent": "methoxycarbonyl", "molecule": "COC(=O)c1cccc(OC[N+](=O)[O-])c1", "product": "COC(=O)c1cccc(O[CH][N+](=O)[O-])c1 + [H]", "bond_dissociation_enthalpy_kcal_per_mol": 94.7}
{"substituent": "fluoro", "molecule": "O=[N+]([O-])COc1cccc(F)c1", "product": "O=[N+]([O-])[CH]Oc1cccc(F)c1 + [H]", "bond_dissociation_enthalpy_kcal_per_mol": 94.9}
{"substituent": "benzyl", "molecule": "O=[N+]([O-])COc1cccc(Cc2ccccc2)c1", "product": "O=[N+]([O-])[CH]Oc1cccc(Cc2ccccc2)c1 + [H]", "bond_dissociation_enthalpy_kcal_per_mol": 94.9}
{"substituent": "bromo", "molecule": "O=[N+]([O-])COc1cccc(Br)c1", "product": "O=[N+]([O-])[CH]Oc1cccc(Br)c1 + [H]", "bond_dissociation_enthalpy_kcal_per_mol": 94.9}
{"substituent": "carboxy", "molecule": "O=C(O)c1cccc(OC[N+](=O)[O-])c1", "product": "O=C(O)c1cccc(O[CH][N+](=O)[O-])c1 + [H]", "bond_dissociation_enthalpy_kcal_per_mol": 95.0}
{"substituent": "trifluoromethyl", "molecule": "O=[N+]([O-])COc1cccc(C(F)(F)F)c1", "product": "O=[N+]([O-])[CH]Oc1cccc(C(F)(F)F)c1 + [H]", "bond_dissociation_enthalpy_kcal_per_mol": 95.2}
{"substituent": "phenyl", "molecule": "O=[N+]([O-])COc1cccc(-c2ccccc2)c1", "product": "O=[N+]([O-])[CH]Oc1cccc(-c2ccccc2)c1 + [H]", "bond_dissociation_enthalpy_kcal_per_mol": 95.3}
{"substituent": "methylthio", "molecule": "CSc1cccc(OC[N+](=O)[O-])c1", "product": "CSc1cccc(O[CH][N+](=O)[O-])c1 + [H]", "bond_dissociation_enthalpy_kcal_per_mol": 95.3}
{"substituent": "H", "molecule": "O=[N+]([O-])COc1ccccc1", "product": "O=[N+]([O-])[CH]Oc1ccccc1 + [H]", "bond_dissociation_enthalpy_kcal_per_mol": 95.3}
{"substituent": "hydroxymethyl", "molecule": "O=[N+]([O-])COc1cccc(CO)c1", "product": "O=[N+]([O-])[CH]Oc1cccc(CO)c1 + [H]", "bond_dissociation_enthalpy_kcal_per_mol": 95.4}
{"substituent": "mercapto", "molecule": "O=[N+]([O-])COc1cccc(S)c1", "product": "O=[N+]([O-])[CH]Oc1cccc(S)c1 + [H]", "bond_dissociation_enthalpy_kcal_per_mol": 95.6}
{"substituent": "chloro", "molecule": "O=[N+]([O-])COc1cccc(Cl)c1", "product": "O=[N+]([O-])[CH]Oc1cccc(Cl)c1 + [H]", "bond_dissociation_enthalpy_kcal_per_mol": 95.7}
{"substituent": "carbamoyl", "molecule": "NC(=O)c1cccc(OC[N+](=O)[O-])c1", "product": "NC(=O)c1cccc(O[CH][N+](=O)[O-])c1 + [H]", "bond_dissociation_enthalpy_kcal_per_mol": 95.7}
{"substituent": "methylsulfonyl", "molecule": "CS(=O)(=O)c1cccc(OC[N+](=O)[O-])c1", "product": "CS(=O)(=O)c1cccc(O[CH][N+](=O)[O-])c1 + [H]", "bond_dissociation_enthalpy_kcal_per_mol": 95.8}
{"substituent": "acetyl", "molecule": "CC(=O)c1cccc(OC[N+](=O)[O-])c1", "product": "CC(=O)c1cccc(O[CH][N+](=O)[O-])c1 + [H]", "bond_dissociation_enthalpy_kcal_per_mol": 95.8}
{"substituent": "cyano", "molecule": "N#Cc1cccc(OC[N+](=O)[O-])c1", "product": "N#Cc1cccc(O[CH][N+](=O)[O-])c1 + [H]", "bond_dissociation_enthalpy_kcal_per_mol": 95.9}
{"substituent": "formyl", "molecule": "O=Cc1cccc(OC[N+](=O)[O-])c1", "product": "O=Cc1cccc(O[CH][N+](=O)[O-])c1 + [H]", "bond_dissociation_enthalpy_kcal_per_mol": 96.0}
{"substituent": "nitro", "molecule": "O=[N+]([O-])COc1cccc([N+](=O)[O-])c1", "product": "O=[N+]([O-])[CH]Oc1cccc([N+](=O)[O-])c1 + [H]", "bond_dissociation_enthalpy_kcal_per_mol": 96.1}

### Deprotonation enthalpy

{"substituent": "nitro", "molecule": "N#CCOC(=O)c1cccc([N+](=O)[O-])c1", "product": "N#C[CH-]OC(=O)c1cccc([N+](=O)[O-])c1", "deprotonation_enthalpy_kcal_per_mol": 353.9}
{"substituent": "cyano", "molecule": "N#CCOC(=O)c1cccc(C#N)c1", "product": "N#C[CH-]OC(=O)c1cccc(C#N)c1", "deprotonation_enthalpy_kcal_per_mol": 353.9}
{"substituent": "methylsulfonyl", "molecule": "CS(=O)(=O)c1cccc(C(=O)OCC#N)c1", "product": "CS(=O)(=O)c1cccc(C(=O)O[CH-]C#N)c1", "deprotonation_enthalpy_kcal_per_mol": 354.8}
{"substituent": "formyl", "molecule": "N#CCOC(=O)c1cccc(C=O)c1", "product": "N#C[CH-]OC(=O)c1cccc(C=O)c1", "deprotonation_enthalpy_kcal_per_mol": 356.0}
{"substituent": "trifluoromethyl", "molecule": "N#CCOC(=O)c1cccc(C(F)(F)F)c1", "product": "N#C[CH-]OC(=O)c1cccc(C(F)(F)F)c1", "deprotonation_enthalpy_kcal_per_mol": 356.1}
{"substituent": "carbamoyl", "molecule": "N#CCOC(=O)c1cccc(C(N)=O)c1", "product": "N#C[CH-]OC(=O)c1cccc(C(N)=O)c1", "deprotonation_enthalpy_kcal_per_mol": 356.4}
{"substituent": "acetyl", "molecule": "CC(=O)c1cccc(C(=O)OCC#N)c1", "product": "CC(=O)c1cccc(C(=O)O[CH-]C#N)c1", "deprotonation_enthalpy_kcal_per_mol": 356.7}
{"substituent": "bromo", "molecule": "N#CCOC(=O)c1cccc(Br)c1", "product": "N#C[CH-]OC(=O)c1cccc(Br)c1", "deprotonation_enthalpy_kcal_per_mol": 357.5}
{"substituent": "carboxy", "molecule": "N#CCOC(=O)c1cccc(C(=O)O)c1", "product": "N#C[CH-]OC(=O)c1cccc(C(=O)O)c1", "deprotonation_enthalpy_kcal_per_mol": 357.6}
{"substituent": "chloro", "molecule": "N#CCOC(=O)c1cccc(Cl)c1", "product": "N#C[CH-]OC(=O)c1cccc(Cl)c1", "deprotonation_enthalpy_kcal_per_mol": 357.8}
{"substituent": "fluoro", "molecule": "N#CCOC(=O)c1cccc(F)c1", "product": "N#C[CH-]OC(=O)c1cccc(F)c1", "deprotonation_enthalpy_kcal_per_mol": 358.3}
{"substituent": "methoxycarbonyl", "molecule": "COC(=O)c1cccc(C(=O)OCC#N)c1", "product": "COC(=O)c1cccc(C(=O)O[CH-]C#N)c1", "deprotonation_enthalpy_kcal_per_mol": 358.5}
{"substituent": "acetamido", "molecule": "CC(=O)Nc1cccc(C(=O)OCC#N)c1", "product": "CC(=O)Nc1cccc(C(=O)O[CH-]C#N)c1", "deprotonation_enthalpy_kcal_per_mol": 358.7}
{"substituent": "mercapto", "molecule": "N#CCOC(=O)c1cccc(S)c1", "product": "N#C[CH-]OC(=O)c1cccc(S)c1", "deprotonation_enthalpy_kcal_per_mol": 358.9}
{"substituent": "ethynyl", "molecule": "C#Cc1cccc(C(=O)OCC#N)c1", "product": "C#Cc1cccc(C(=O)O[CH-]C#N)c1", "deprotonation_enthalpy_kcal_per_mol": 359.0}
{"substituent": "hydroxymethyl", "molecule": "N#CCOC(=O)c1cccc(CO)c1", "product": "N#C[CH-]OC(=O)c1cccc(CO)c1", "deprotonation_enthalpy_kcal_per_mol": 359.4}
{"substituent": "methylthio", "molecule": "CSc1cccc(C(=O)OCC#N)c1", "product": "CSc1cccc(C(=O)O[CH-]C#N)c1", "deprotonation_enthalpy_kcal_per_mol": 359.5}
{"substituent": "acetoxy", "molecule": "CC(=O)Oc1cccc(C(=O)OCC#N)c1", "product": "CC(=O)Oc1cccc(C(=O)O[CH-]C#N)c1", "deprotonation_enthalpy_kcal_per_mol": 359.5}
{"substituent": "hydroxy", "molecule": "N#CCOC(=O)c1cccc(O)c1", "product": "N#C[CH-]OC(=O)c1cccc(O)c1", "deprotonation_enthalpy_kcal_per_mol": 359.8}
{"substituent": "phenyl", "molecule": "N#CCOC(=O)c1cccc(-c2ccccc2)c1", "product": "N#C[CH-]OC(=O)c1cccc(-c2ccccc2)c1", "deprotonation_enthalpy_kcal_per_mol": 360.3}
{"substituent": "vinyl", "molecule": "C=Cc1cccc(C(=O)OCC#N)c1", "product": "C=Cc1cccc(C(=O)O[CH-]C#N)c1", "deprotonation_enthalpy_kcal_per_mol": 360.4}
{"substituent": "aminomethyl", "molecule": "N#CCOC(=O)c1cccc(CN)c1", "product": "N#C[CH-]OC(=O)c1cccc(CN)c1", "deprotonation_enthalpy_kcal_per_mol": 360.5}
{"substituent": "methoxy", "molecule": "COc1cccc(C(=O)OCC#N)c1", "product": "COc1cccc(C(=O)O[CH-]C#N)c1", "deprotonation_enthalpy_kcal_per_mol": 360.7}
{"substituent": "H", "molecule": "N#CCOC(=O)c1ccccc1", "product": "N#C[CH-]OC(=O)c1ccccc1", "deprotonation_enthalpy_kcal_per_mol": 361.2}
{"substituent": "isopropyl", "molecule": "CC(C)c1cccc(C(=O)OCC#N)c1", "product": "CC(C)c1cccc(C(=O)O[CH-]C#N)c1", "deprotonation_enthalpy_kcal_per_mol": 361.5}
{"substituent": "cyclopropyl", "molecule": "N#CCOC(=O)c1cccc(C2CC2)c1", "product": "N#C[CH-]OC(=O)c1cccc(C2CC2)c1", "deprotonation_enthalpy_kcal_per_mol": 361.6}
{"substituent": "ethyl", "molecule": "CCc1cccc(C(=O)OCC#N)c1", "product": "CCc1cccc(C(=O)O[CH-]C#N)c1", "deprotonation_enthalpy_kcal_per_mol": 361.6}
{"substituent": "tert-butyl", "molecule": "CC(C)(C)c1cccc(C(=O)OCC#N)c1", "product": "CC(C)(C)c1cccc(C(=O)O[CH-]C#N)c1", "deprotonation_enthalpy_kcal_per_mol": 361.6}
{"substituent": "methyl", "molecule": "Cc1cccc(C(=O)OCC#N)c1", "product": "Cc1cccc(C(=O)O[CH-]C#N)c1", "deprotonation_enthalpy_kcal_per_mol": 361.7}
{"substituent": "amino", "molecule": "N#CCOC(=O)c1cccc(N)c1", "product": "N#C[CH-]OC(=O)c1cccc(N)c1", "deprotonation_enthalpy_kcal_per_mol": 362.2}
{"substituent": "dimethylamino", "molecule": "CN(C)c1cccc(C(=O)OCC#N)c1", "product": "CN(C)c1cccc(C(=O)O[CH-]C#N)c1", "deprotonation_enthalpy_kcal_per_mol": 362.6}